Calculated reaction enthalpies from bond strengths (gas phase, 298.15 K, bond dissociation enthalpies in kcal/mol, ±0.5 kcal/mol):

CSCc1ccc(C)cc1 + [H][H] (hydrogen) -> Cc1ccc(C)cc1 + CS (methanethiol): ΔH -9.8 kcal/mol
  broken: C-S in CSCc1ccc(C)cc1 61.4, H-H in [H][H] (hydrogen) 104.1
  formed: C-H in Cc1ccc(C)cc1 89.2, S-H in CS (methanethiol) 86.1